## Electron affinities of radicals, calculated (gas phase, 298.15 K, from a machine-learned potential, ±0.5 kcal/mol)

radical	anion	electron affinity (kcal/mol)
CO[CH]C(C)=O	CO[CH-]C(C)=O	32.1
[CH2]C(=O)COC	[CH2-]C(=O)COC	44.1
C#CCC=CC([CH2])=O	C#CCC=CC([CH2-])=O	48.2
COC1CCN(C([NH])=O)C1	COC1CCN(C([NH-])=O)C1	59.1
[O]CCC=CC(=O)C[N+](=O)[O-]	O=C(C=CCC[O-])C[N+](=O)[O-]	63.1
[C]#CCC=CC(C)=O	[C-]#CCC=CC(C)=O	74.5